Computed reaction energies (gas phase, 298.15 K, ±3 kJ/mol):

reaction	type	heat of reaction (kJ/mol)
CC(C)(C)C1CCCC1CO + chlorine (ClCl) = CC(C)(C)C1CCCC1(Cl)CO + hydrogen chloride (Cl)	chlorination of a saturated carbon	-122.3
CC(C)(C)C1CCCC1CO = CC(C)(C)C1CCCC1C=O + hydrogen ([H][H])	loss of hydrogen from the alcohol	67.5
CC(=O)N1CCOC(C(=O)O)C1 + methane (C) = ethane (CC) + O=CN1CCOC(C(=O)O)C1	exchange of groups with methane	30.3
CC(=O)N1CCOC(C(=O)O)C1 + methylamine (CN) = CNC(=O)C1CN(C(C)=O)CCO1 + water (O)	condensation of the acid with methylamine	-45.1
CSN1CCC(C#N)C1 + methane (C) = hydrogen cyanide (C#N) + CSN1CCC(C)C1	exchange of groups with methane	36.9
CSN1CCC(C#N)C1 + chlorine (ClCl) = CSN1CC(C#N)CC1Cl + hydrogen chloride (Cl)	chlorination of a saturated carbon	-145.6